Reaction enthalpies from bond strengths (computed, isolated molecules, 298.15 K, bond dissociation enthalpies in kJ/mol, ±2 kJ/mol):

C=CCOC(=O)CC + C → C=CC(C)OC(=O)CC + [H][H]: ΔH 37 kJ/mol
  broken: C-H in C=CCOC(=O)CC 347, C-H in C 438
  formed: C-C in C=CC(C)OC(=O)CC 313, H-H in [H][H] 435

NCC(S)C(=O)O + O → NO + CC(S)C(=O)O: ΔH 171 kJ/mol
  broken: N-C in NCC(S)C(=O)O 363, O-H in O 496
  formed: N-O in NO 266, C-H in CC(S)C(=O)O 422